Reaction energies, calculated (isolated molecules, 298.15 K, ±0.9 kcal/mol)

reaction: type | heat of reaction (kcal/mol) | Gibbs energy of reaction (kcal/mol)
CC(C)c1ccc2ccc(CN)nc2c1 + chlorine (ClCl) → CC(C)(Cl)c1ccc2ccc(CN)nc2c1 + hydrogen chloride (Cl): chlorination of a saturated carbon | -31.3 | -30.0
CC(C)c1ccc2ccc(CN)nc2c1 + chlorine (ClCl) → CC(C)c1ccc2ccc(CN)nc2c1Cl + hydrogen chloride (Cl): chlorination of the aromatic ring | -27.2 | -26.6